**Calculated conformers (gas phase, atoms numbered as in the SMILES, hydrogens last, ±0.4 kJ/mol)**

S[C@@H]1CC[C@@H](c2ccc(Cl)cc2)CC1

conformer: shape, energy above the lowest (kJ/mol)
1: H15-S1-C2-C3 63°; C4-C5-C6-C7 62°; S1 on C2 equatorial; C6 on C5 equatorial, 0.0
2: H15-S1-C2-C3 -57°; C4-C5-C6-C7 -118°; S1 on C2 equatorial; C6 on C5 equatorial, 0.7
3: H15-S1-C2-C3 -173°; C4-C5-C6-C7 -110°, 28.3
4: H15-S1-C2-C3 178°; C4-C5-C6-C7 -124°, 29.0
5: H15-S1-C2-C3 -46°; C4-C5-C6-C7 -110°, 30.2

CCOc1cc(O)ccn1

1: C1-C2-O3-C4 180°; C2-O3-C4-C5 180°; C5-C6-O7-H17 0°, 0.0
2: C1-C2-O3-C4 180°; C2-O3-C4-C5 -180°; C5-C6-O7-H17 180°, 1.3
3: C1-C2-O3-C4 -81°; C2-O3-C4-C5 179°; C5-C6-O7-H17 0°, 1.5
4: C1-C2-O3-C4 -82°; C2-O3-C4-C5 179°; C5-C6-O7-H17 180°, 2.9
5: C1-C2-O3-C4 180°; C2-O3-C4-C5 0°; C5-C6-O7-H17 -180°, 15.8